Conformers, computed (gas phase, atoms numbered as in the SMILES, hydrogens last, machine-learned potential, ±0.1 kcal/mol)

FC(F)[C@H]1CCN=N1

conformer: shape, ΔE (kcal/mol)
1: F1-C2-C4-C5 70°, 0.00
2: F1-C2-C4-C5 -50°, 0.23
3: F1-C2-C4-C5 174°, 1.36
4: F1-C2-C4-C5 -180°, 2.49

N#Cc1ccc([C@H]2CCN=N2)cc1

1: C5-C6-C7-C8 -86°, 0.00
2: C5-C6-C7-C8 -83°, 0.37
3: C5-C6-C7-C8 -75°, 0.42